**Calculated conformers (isolated molecules, atoms numbered as in the SMILES, hydrogens last, ±0.1 kcal/mol)**

**CC[C@H]1CN[C@]2(COc3nccc4ncnc(C=O)c34)C[C@]12NN**

conformer: shape, energy above the lowest (kcal/mol)
1: C1-C2-C3-C4 63°; N5-C6-C7-O8 68°; C6-C7-O8-C9 -91°; C7-O8-C9-N10 -4°; N16-C17-C18-O19 85°; hydrogen bond N23-H···O19 2.28 Å, 0.00
2: C1-C2-C3-C4 74°; N5-C6-C7-O8 -110°; C6-C7-O8-C9 -94°; C7-O8-C9-N10 6°; N16-C17-C18-O19 -127°; hydrogen bond N23-H···N10 2.22 Å, 2.86
3: C1-C2-C3-C4 63°; N5-C6-C7-O8 64°; C6-C7-O8-C9 -179°; C7-O8-C9-N10 -6°; N16-C17-C18-O19 -55°, 3.33
4: C1-C2-C3-C4 71°; N5-C6-C7-O8 56°; C6-C7-O8-C9 -177°; C7-O8-C9-N10 -6°; N16-C17-C18-O19 -128°, 3.92
5: C1-C2-C3-C4 73°; N5-C6-C7-O8 -77°; C6-C7-O8-C9 176°; C7-O8-C9-N10 -4°; N16-C17-C18-O19 125°, 3.95

**CC[C@H](CN)c1cc(P(C)C)nc(Cl)n1**

1: C1-C2-C3-C4 -62°; C2-C3-C4-N5 -176°; C3-C4-N5-H24 -165°; C2-C3-C6-C7 -96°; C7-C8-P9-C10 -31°, 0.00
2: C1-C2-C3-C4 -176°; C2-C3-C4-N5 177°; C3-C4-N5-H24 64°; C2-C3-C6-C7 -123°; C7-C8-P9-C10 96°, 0.43
3: C1-C2-C3-C4 -57°; C2-C3-C4-N5 -45°; C3-C4-N5-H24 -67°; C2-C3-C6-C7 -91°; C7-C8-P9-C10 133°, 0.57
4: C1-C2-C3-C4 -172°; C2-C3-C4-N5 -54°; C3-C4-N5-H24 -49°; C2-C3-C6-C7 -125°; C7-C8-P9-C10 162°, 0.88
5: C1-C2-C3-C4 -176°; C2-C3-C4-N5 177°; C3-C4-N5-H24 62°; C2-C3-C6-C7 60°; C7-C8-P9-C10 -130°, 0.93